**Computed torsional energies (gas phase, the rest relaxed at each angle, atoms numbered as in the SMILES, hydrogens last, from a machine-learned potential, ±0.004 eV)**

O=C=NCc1ccco1:

C2-N3-C4-C5 angle (degrees),torsional energy (eV)
-120,0.042
-60,0.003
0,0.009
60,0.003
120,0.042
180,0.061

O=[N+]([O-])c1ccc(C2=NNCC2)cc1:

O1-N2-C4-C5 angle (degrees),torsional energy (eV)
-120,0.162
-60,0.163
0,0.000
60,0.163
120,0.162
180,0.000

O=C1OC[C@@H]1c1ccc(F)cc1:

C4-C5-C6-C7 angle (degrees),torsional energy (eV)
-120,0.006
-60,0.000
0,0.048
60,0.006
120,0.000
180,0.049

C[Si](C)(C)CCl:

C1-Si2-C5-Cl6 angle (degrees),torsional energy (eV)
-120,0.109
-60,0.000
0,0.109
60,0.000
120,0.109
180,0.000